**Heats of reaction (computed, gas phase, 298.15 K, machine-learned potential, ±3 kJ/mol)**

reaction,heat of reaction (kJ/mol),Gibbs energy of reaction (kJ/mol)
CS(=O)(=O)CC=CCC1CC1 + O -> CS(=O)(=O)CCC(O)CC1CC1,-47,4
CS(=O)(=O)CC=CCC1CC1 + BrBr -> CS(=O)(=O)CC(Br)C(Br)CC1CC1,-111,-59
CS(=O)(=O)CC=CCC1CC1 + [H][H] -> CS(=O)(=O)CCCCC1CC1,-114,-78
CS(=O)(=O)CC=CCC1CC1 + C -> C=CCC1CC1 + CCS(C)(=O)=O,24,14
CS(=O)(=O)CC=CCC=O + BrBr -> CS(=O)(=O)CC(Br)C(Br)CC=O,-105,-53
CS(=O)(=O)CC=CCC=O + NO -> CS(=O)(=O)CC=CCC=NO + O,-50,-44
CS(=O)(=O)CC=CCC=O + C -> C=CCS(C)(=O)=O + CCC=O,21,11
CS(=O)(=O)CC=CCC=O + OO -> CS(=O)(=O)CC=CCC(=O)O + O,-371,-365
CS(=O)(=O)CC=CCC=[N+]=[N-] + C -> CC=CCS(C)(=O)=O + CC=[N+]=[N-],12,-1
CS(=O)(=O)CC=CCC=[N+]=[N-] + ClCl -> CS(=O)(=O)CC=CC(Cl)C=[N+]=[N-] + Cl,-120,-116
CS(=O)(=O)CC=CCC=[N+]=[N-] + ClCl -> [N-]=[N+]=CCC=CCS(=O)(=O)CCl + Cl,-95,-92
CS(=O)(=O)CC=CCC=[N+]=[N-] + C=CC=C -> CS(=O)(=O)CC1CC=CCC1CC=[N+]=[N-],-156,-91
CS(=O)(=O)CC=CCCc1ccccc1 + Cl -> CS(=O)(=O)CCC(Cl)CCc1ccccc1,-54,-10
CS(=O)(=O)CC=CCCc1ccccc1 + O[N+](=O)[O-] -> CS(=O)(=O)CC=CCCc1ccccc1[N+](=O)[O-] + O,-116,-108
CS(=O)(=O)CC=CCCc1ccccc1 + C -> C=CCS(C)(=O)=O + CCCc1ccccc1,32,17
CS(=O)(=O)CC=CCCc1ccccc1 + [H][H] -> CS(=O)(=O)CCCCCc1ccccc1,-107,-70
CS(=O)(=O)CC=CCCl + C -> CC=CCS(C)(=O)=O + CCl,12,5
CS(=O)(=O)CC=CCCl + O -> CS(=O)(=O)CC(O)CCCl,-52,-2
CS(=O)(=O)CC=CCCl + BrBr -> CS(=O)(=O)CC(Br)C(Br)CCl,-110,-58
CS(=O)(=O)CC=CCCl + Cl -> CS(=O)(=O)CCC(Cl)CCl,-61,-13
CS(=O)(=O)CC=CCP(=O)(O)O + O -> CS(=O)(=O)CC(O)CCP(=O)(O)O,-41,10
CS(=O)(=O)CC=CCP(=O)(O)O + C -> C=CCS(C)(=O)=O + CCP(=O)(O)O,47,24
CS(=O)(=O)CC=CCP(=O)(O)O + ClCl -> O=P(O)(O)CC=CCS(=O)(=O)CCl + Cl,-76,-78
CS(=O)(=O)CC=CCP(=O)(O)O + Br -> CS(=O)(=O)CC(Br)CCP(=O)(O)O,-41,3
CS(=O)(=O)CC=CC[N+](=O)[O-] + Br -> CS(=O)(=O)CCC(Br)C[N+](=O)[O-],-68,-19
CS(=O)(=O)CC=CC[N+](=O)[O-] + BrBr -> CS(=O)(=O)CC(Br)C(Br)C[N+](=O)[O-],-103,-52
CS(=O)(=O)CC=CC[N+](=O)[O-] + O -> CS(=O)(=O)CC(O)CC[N+](=O)[O-],-57,-5
CS(=O)(=O)CC=CC[N+](=O)[O-] + Br -> CS(=O)(=O)CC(Br)CC[N+](=O)[O-],-71,-22
CSCC=CCBr + C=CC=C -> CSCC1CC=CCC1CBr,-160,-95
CSCC=CCBr + N -> CSCC=CCN + Br,25,26
CSCC=CCBr + C -> C=CCBr + CCSC,28,19
CSCC=CCBr + OO -> CS(=O)CC=CCBr + O,-216,-210